Reaction energies, computed (gas phase, 298.15 K, ±0.6 kcal/mol)

reaction,type,heat of reaction (kcal/mol),ΔG (kcal/mol)
COC(C)=O + C[Si](C)(C)C ⇌ COC(=O)C[Si](C)(C)C + C,reverse of the exchange of groups with methane,-3.4,-1.9
COC(=O)Cc1ccc(CCl)cc1 + Cl ⇌ COC(=O)Cc1ccc(C)cc1 + ClCl,reverse of the chlorination of a saturated carbon,27.2,26.1
COC(=O)Cc1ccc(N)c(Cl)c1 + Cl ⇌ COC(=O)Cc1ccc(N)cc1 + ClCl,reverse of the chlorination of the aromatic ring,30.6,29.7
CC#N + COCC(=O)OC ⇌ COCC(=O)OCC#N + C,reverse of the exchange of groups with methane,2.9,4.2
COCC(=O)OC + O=C=O ⇌ COCC(=O)OCC(=O)O,reverse of the loss of carbon dioxide,7.6,18.6
CC(C)COC=O + CCOC ⇌ COCC(=O)OCC(C)C + C,reverse of the exchange of groups with methane,-5.9,-3.7